Enthalpies of isomers (calculated, gas phase, 298.15 K)

C5H6BrFO2 (±0.19 kcal/mol):

isomer	enthalpy above the lowest of these (kcal/mol)
O=C1OC[C@@H](CF)[C@@H]1Br	0.0
O=C1OC[C@@H](CF)[C@H]1Br	0.5

C5H7F4NO (±0.2 kcal/mol):

isomer	enthalpy above the lowest of these (kcal/mol)
C/N=C(/CF)COC(F)(F)F	0.0
C/N=C(\CF)COC(F)(F)F	0.1

C11H13F3N2O3 (±0.8 kcal/mol):

isomer	enthalpy above the lowest of these (kcal/mol)
CO[C@@H](N)c1c(O)cc(NC(C)=O)cc1C(F)(F)F	0.0
CCOc1c(OC(F)(F)F)ccnc1CNC(C)=O	9.4
O=C(Oc1ccc[nH]1)[C@@H]1CNCC[C@H]1OC(F)(F)F	12.2
O=C[C@@]1(OC(F)(F)F)CO[C@H](CNc2ccc[nH]2)C1	34.9